Calculated positions (Å), molecules relaxed and distorted. Atoms in the order of the SMILES, hydrogens last

Cc1ccc([C@H](CC2CC2)N=O)cc1

Relaxed:
29
positions
C 2.550 3.295 -1.626
C 1.649 2.125 -1.348
C 0.276 2.299 -1.196
C -0.562 1.210 -0.977
C -0.045 -0.078 -0.890
C -0.957 -1.247 -0.645
C -0.633 -2.014 0.639
C -0.818 -1.157 1.861
C -1.164 -1.811 3.165
C -2.197 -0.995 2.433
N -0.769 -2.217 -1.771
O -1.798 -2.505 -2.330
C 1.331 -0.258 -1.040
C 2.163 0.830 -1.266
H 3.539 3.139 -1.200
H 2.673 3.439 -2.701
H 2.139 4.214 -1.214
H -0.145 3.294 -1.251
H -1.628 1.365 -0.865
H -2.001 -0.930 -0.645
H -1.295 -2.883 0.702
H 0.390 -2.392 0.584
H -0.175 -0.289 1.914
H -0.742 -1.402 4.070
H -1.285 -2.884 3.164
H -3.001 -1.531 1.948
H -2.473 -0.038 2.846
H 1.752 -1.253 -0.986
H 3.228 0.673 -1.379

1.016 eV higher:
29
positions
C 2.550 3.295 -1.626
C 1.649 2.125 -1.348
C 0.276 2.299 -1.196
C -0.562 1.210 -0.977
C -0.045 -0.078 -0.890
C -0.957 -1.247 -0.645
C -0.633 -2.014 0.639
C -0.818 -1.157 1.861
C -1.164 -1.811 3.165
C -2.197 -0.995 2.433
N -0.769 -2.217 -1.771
O -1.798 -2.505 -2.330
C 1.331 -0.258 -1.040
C 2.163 0.830 -1.266
H 3.539 3.139 -1.200
H 2.673 3.439 -2.701
H 2.139 4.214 -1.214
H -0.145 3.294 -1.251
H -1.628 1.365 -0.865
H -2.001 -0.930 -0.645
H -1.295 -2.883 0.702
H 0.390 -2.392 0.584
H 0.017 -0.027 1.930
H -0.742 -1.402 4.070
H -1.285 -2.884 3.164
H -3.001 -1.531 1.948
H -2.473 -0.038 2.846
H 1.752 -1.253 -0.986
H 3.228 0.673 -1.379

O=C/C=C\C(F)(F)F

4.171 eV higher:
11
positions
O 1.667 0.785 -2.115
C 1.077 0.715 -1.255
C 0.433 -0.554 -0.861
C -0.298 -0.859 0.303
C -1.014 0.119 1.272
F -0.143 0.269 2.210
F -1.043 1.398 0.636
F -1.987 -0.240 1.598
H 0.846 1.576 -0.610
H 0.772 -1.403 -1.517
H -0.663 -1.837 0.365

Relaxed:
11
positions
O 1.722 0.786 -2.248
C 1.058 0.700 -1.239
C 0.473 -0.599 -0.832
C -0.332 -0.835 0.206
C -0.847 0.174 1.188
F -0.024 0.294 2.237
F -1.007 1.394 0.668
F -2.035 -0.216 1.660
H 0.890 1.570 -0.596
H 0.767 -1.427 -1.463
H -0.666 -1.841 0.418